Reaction energies, calculated (gas phase, 298.15 K, ±0.05 eV):

reaction	type	reaction enthalpy (eV)	Gibbs energy of reaction (eV)
NC(=O)c1c(S)cc(C(=O)O)c(C(CS)C2CNCO2)c1[N+](=O)[O-] + water, O → NC(=O)c1cc(C(CS)C2CNCO2)c(C(=O)O)cc1S + nitric acid, O[N+](=O)[O-]	reverse of the nitration of the aromatic ring with nitric acid	0.843	0.756
NC(=O)c1cc(Cl)c(CCc2ccc(Cl)nc2)nc1CO + hydrogen chloride, Cl → NC(=O)c1cc(Cl)c(CCc2cccnc2)nc1CO + chlorine, ClCl	reverse of the chlorination of the aromatic ring	1.155	1.171
NC(=O)c1cc(Cl)c([N+](=O)[O-])c(C(=O)N(C(=O)O)c2nnn[nH]2)c1 + water, O → NC(=O)c1cc(Cl)cc(C(=O)N(C(=O)O)c2nnn[nH]2)c1 + nitric acid, O[N+](=O)[O-]	reverse of the nitration of the aromatic ring with nitric acid	0.840	0.762